Electron affinities of radicals (computed, gas phase, 298.15 K, machine-learned potential, ±1.8 kJ/mol)

radical: anion, electron affinity (kJ/mol)
O=C[CH]SCC1CC1: O=C[CH-]SCC1CC1, 185
O=C(O)[CH]SC[SiH3]: O=C(O)[CH-]SC[SiH3], 199
O=C(O)[CH]SCO: O=C(O)[CH-]SCO, 211
O=C(O)[CH]SCCl: O=C(O)[CH-]SCCl, 220
O=C[CH]SCBr: O=C[CH-]SCBr, 228
O=C(O)[CH]SC[N+](=O)[O-]: O=C(O)[CH-]SC[N+](=O)[O-], 249
[O]C(=O)CSCCl: O=C([O-])CSCCl, 377
[O]C(=O)CSC[N+](=O)[O-]: O=C([O-])CSC[N+](=O)[O-], 401